## Deprotonation enthalpies (computed, isolated molecules, 298.15 K, from a machine-learned potential, ±2 kJ/mol)

### Cn1ccc2c1CNC(SCN)C2C(N)C(C)(C)C

ion formed                           atom  deprotonation enthalpy (kJ/mol)
Cn1ccc2c1CNC(SCN)C2C([NH-])C(C)(C)C  N     1588

### COC(=O)CC=CC(=O)CCl

ion formed               atom  deprotonation enthalpy (kJ/mol)
COC(=O)[CH-]C=CC(=O)CCl  C     1382
COC(=O)CC=CC(=O)[CH-]Cl  C     1470

### OCc1ccncc1S

ion formed      atom  deprotonation enthalpy (kJ/mol)
OCc1ccncc1[S-]  S     1360